**Bond strengths (computed, gas phase, 298.15 K, ±0.4 kcal/mol)**

ON1CCC(Br)C1

bond	radicals formed	bond dissociation enthalpy (kcal/mol)
N-O	[OH] + BrC1CC[N]C1	59.3
C-Br	ON1C[CH]CC1 + [Br]	69.1
O-H	[O]N1CCC(Br)C1 + [H]	73.7
C-H	ON1[CH]CC(Br)C1 + [H]	94.1
C-H	ON1C[CH]C(Br)C1 + [H]	96.4
C-H	ON1CC[C](Br)C1 + [H]	97.0
C-H	ON1[CH]C(Br)CC1 + [H]	90.8

ON1CCC(Cl)C1

bond	radicals formed	bond dissociation enthalpy (kcal/mol)
N-O	[OH] + ClC1CC[N]C1	59.3
C-Cl	ON1C[CH]CC1 + [Cl]	83.1
O-H	[O]N1CCC(Cl)C1 + [H]	74.3
C-H	ON1[CH]CC(Cl)C1 + [H]	94.2
C-H	ON1C[CH]C(Cl)C1 + [H]	98.0
C-H	ON1CC[C](Cl)C1 + [H]	96.3
C-H	ON1[CH]C(Cl)CC1 + [H]	90.5